## Bonds broken and formed, calculated (isolated molecules, 298.15 K, bond dissociation enthalpies in kJ/mol, ±2 kJ/mol)

NC(=O)c1ccc(C(=O)O)nc1 + hydrogen chloride, Cl -> NC(=O)c1ccc(C(=O)O)nc1Cl + hydrogen, [H][H]; broken C-H in NC(=O)c1ccc(C(=O)O)nc1 446.6, Cl-H in hydrogen chloride, Cl 431.1; formed C-Cl in NC(=O)c1ccc(C(=O)O)nc1Cl 373.1, H-H in hydrogen, [H][H] 435.4; ΔH 877.7 - 808.5 = 69.2 kJ/mol

CCC1C2CC12 + bromine, BrBr -> bromoethane, CCBr + BrC1C2CC12; broken C-C in CCC1C2CC12 376.3, Br-Br in bromine, BrBr 192.5; formed C-Br in bromoethane, CCBr 296.5, C-Br in BrC1C2CC12 303.8; ΔH 568.8 - 600.3 = -31.5 kJ/mol

CC(=O)CCCCF + hydrogen peroxide, OO -> OCCCF + CC(=O)CO; broken C-C in CC(=O)CCCCF 353.5, O-O in hydrogen peroxide, OO 209.5; formed C-O in OCCCF 396.5, C-O in CC(=O)CO 378.1; ΔH 563.0 - 774.6 = -211.6 kJ/mol